**Computed conformers (isolated molecules, atoms numbered as in the SMILES, hydrogens last, ±0.4 kJ/mol)**

**CC(C)/C=C/C=N/Br**

conformer: shape | relative energy (kJ/mol)
1: C1-C2-C4-C5 118°; C4-C5-C6-N7 180° | 0.0
2: C1-C2-C4-C5 -3°; C4-C5-C6-N7 180° | 0.7
3: C1-C2-C4-C5 -118°; C4-C5-C6-N7 -1° | 12.9

**CC(C)/C=C\C=N/Br**

1: C1-C2-C4-C5 -119°; C4-C5-C6-N7 180° | 0.0
2: C1-C2-C4-C5 -65°; C4-C5-C6-N7 -178° | 13.7
3: C1-C2-C4-C5 -7°; C4-C5-C6-N7 179° | 14.4

**CC(=O)N[C@@H]1CCC[C@@H](S(=O)(=O)Nc2cccnc2F)N1**

1: C1-C2-N4-C5 -175°; C2-N4-C5-C6 -164°; C8-C9-S10-O11 -61°; C9-S10-N13-C14 76°; S10-N13-C14-C15 27°; N4 on C5 equatorial; S10 on C9 axial | 0.0
2: C1-C2-N4-C5 177°; C2-N4-C5-C6 -86°; C8-C9-S10-O11 177°; C9-S10-N13-C14 -59°; S10-N13-C14-C15 -55°; N4 on C5 equatorial; S10 on C9 axial | 5.1
3: C1-C2-N4-C5 -176°; C2-N4-C5-C6 -174°; C8-C9-S10-O11 -177°; C9-S10-N13-C14 74°; S10-N13-C14-C15 50°; N4 on C5 equatorial; S10 on C9 axial | 6.0
4: C1-C2-N4-C5 -177°; C2-N4-C5-C6 -172°; C8-C9-S10-O11 -176°; C9-S10-N13-C14 137°; S10-N13-C14-C15 102°; N4 on C5 equatorial; S10 on C9 axial | 19.4

**CC(=O)N[C@@H]1CCC[C@H](S(=O)(=O)Nc2cccnc2F)N1**

1: C1-C2-N4-C5 -171°; C2-N4-C5-C6 -73°; C8-C9-S10-O11 167°; C9-S10-N13-C14 -105°; S10-N13-C14-C15 33°; N4 on C5 equatorial; S10 on C9 equatorial | 0.0
2: C1-C2-N4-C5 -179°; C2-N4-C5-C6 -80°; C8-C9-S10-O11 46°; C9-S10-N13-C14 74°; S10-N13-C14-C15 59° | 2.1
3: C1-C2-N4-C5 -172°; C2-N4-C5-C6 -66°; C8-C9-S10-O11 60°; C9-S10-N13-C14 -59°; S10-N13-C14-C15 -51° | 10.6
4: C1-C2-N4-C5 -12°; C2-N4-C5-C6 -97°; C8-C9-S10-O11 56°; C9-S10-N13-C14 138°; S10-N13-C14-C15 102°; N4 on C5 equatorial; S10 on C9 equatorial | 11.0
5: C1-C2-N4-C5 -179°; C2-N4-C5-C6 -80°; C8-C9-S10-O11 -176°; C9-S10-N13-C14 -70°; S10-N13-C14-C15 -57° | 11.9

**C=CCC(=O)CCF**

1: C1-C2-C3-C4 115°; C2-C3-C4-O5 90°; C3-C4-C6-C7 172°; C4-C6-C7-F8 180° | 0.0
2: C1-C2-C3-C4 130°; C2-C3-C4-O5 15°; C3-C4-C6-C7 -174°; C4-C6-C7-F8 180° | 0.8
3: C1-C2-C3-C4 -12°; C2-C3-C4-O5 103°; C3-C4-C6-C7 156°; C4-C6-C7-F8 -71° | 2.7

**CS[C@@H]1[C@@H](/N=N/c2ccnc(C)c2)[C@@H](Oc2nnsn2)C[C@H]1C**

1: C1-S2-C3-C4 62°; C3-C4-N5-N6 -127°; N5-N6-C7-C8 -155°; C4-C14-O15-C16 -69°; C14-O15-C16-N17 172° | 0.0
2: C1-S2-C3-C4 57°; C3-C4-N5-N6 -138°; N5-N6-C7-C8 -1°; C4-C14-O15-C16 -70°; C14-O15-C16-N17 173° | 1.4
3: C1-S2-C3-C4 -66°; C3-C4-N5-N6 22°; N5-N6-C7-C8 168°; C4-C14-O15-C16 -91°; C14-O15-C16-N17 -14° | 3.0
4: C1-S2-C3-C4 -85°; C3-C4-N5-N6 -127°; N5-N6-C7-C8 4°; C4-C14-O15-C16 -170°; C14-O15-C16-N17 5° | 5.0
5: C1-S2-C3-C4 -83°; C3-C4-N5-N6 -130°; N5-N6-C7-C8 173°; C4-C14-O15-C16 -170°; C14-O15-C16-N17 5° | 6.6